Calculated vibrations (isolated molecules, harmonic)

**C/N=C(\CF)C[C@@H]1CO1, C6H10FNO**

Vibrational wavenumbers, cm⁻¹: 60, 75, 98, 115, 141, 239, 273, 290, 382, 446, 472, 549, 644, 762, 823, 863, 913, 972, 1011, 1030, 1092, 1095, 1100, 1103, 1155, 1165, 1179, 1226, 1285, 1291, 1302, 1366, 1400, 1435, 1440, 1480, 1483, 1496, 1521, 1532, 1715, 3010, 3049, 3073, 3074, 3103, 3116, 3128, 3137, 3144, 3214
Zero-point energy: 413.1 kJ/mol
Entropy at 298.15 K (vibrations below 60 cm^-1 counted as 60): 408.2 J/(mol K)
Rotational constants (GHz): 2.029, 1.403, 1.044

**O/N=C/c1ccc(Br)cc1, C7H6BrNO**

Vibrational wavenumbers, cm⁻¹: 53, 114, 116, 196, 244, 261, 362, 410, 416, 438, 465, 519, 639, 696, 722, 837, 847, 881, 953, 975, 992, 995, 1031, 1096, 1123, 1195, 1238, 1291, 1309, 1332, 1426, 1452, 1530, 1610, 1642, 1680, 3122, 3181, 3203, 3214, 3217, 3841
Zero-point energy: 304.2 kJ/mol
Entropy at 298.15 K (vibrations below 60 cm^-1 counted as 60): 404.1 J/(mol K)
Rotational constants (GHz): 4.971, 0.318, 0.299

**CCc1cc(SC)c2nsnc2c1, C9H10N2S2**

Vibrational wavenumbers, cm⁻¹: 50, 60, 95, 109, 160, 176, 190, 207, 240, 285, 293, 374, 408, 457, 481, 520, 585, 606, 653, 702, 728, 792, 797, 827, 862, 879, 884, 916, 924, 981, 984, 997, 1026, 1086, 1099, 1180, 1227, 1275, 1303, 1334, 1352, 1358, 1378, 1415, 1439, 1471, 1495, 1499, 1505, 1509, 1518, 1552, 1650, 3040, 3042, 3055, 3088, 3121, 3124, 3147, 3168, 3173, 3201
Zero-point energy: 460.9 kJ/mol
Entropy at 298.15 K (vibrations below 60 cm^-1 counted as 60): 468.4 J/(mol K)
Rotational constants (GHz): 0.769, 0.539, 0.334

**FC(F)/C=C/C=C/C1CC1, C8H10F2**

Vibrational wavenumbers, cm⁻¹: 39, 58, 84, 86, 178, 200, 234, 310, 384, 412, 492, 527, 568, 631, 781, 809, 827, 847, 884, 921, 963, 1014, 1025, 1051, 1072, 1079, 1084, 1117, 1134, 1169, 1197, 1205, 1228, 1241, 1322, 1324, 1339, 1371, 1411, 1433, 1473, 1516, 1680, 1720, 3100, 3132, 3142, 3148, 3155, 3160, 3166, 3180, 3236, 3249
Zero-point energy: 425.3 kJ/mol
Entropy at 298.15 K (vibrations below 60 cm^-1 counted as 60): 425.9 J/(mol K)
Rotational constants (GHz): 4.613, 0.377, 0.371

**FC(F)/C=C\C=C/C1CC1, C8H10F2**

Vibrational wavenumbers, cm⁻¹: 25, 33, 60, 108, 175, 216, 272, 306, 421, 447, 474, 580, 592, 714, 760, 776, 810, 831, 862, 913, 960, 978, 998, 1008, 1054, 1080, 1081, 1107, 1126, 1148, 1204, 1205, 1222, 1268, 1297, 1343, 1372, 1384, 1436, 1476, 1493, 1513, 1661, 1708, 3131, 3142, 3148, 3152, 3174, 3190, 3194, 3202, 3235, 3248
Zero-point energy: 426.5 kJ/mol
Entropy at 298.15 K (vibrations below 60 cm^-1 counted as 60): 423.2 J/(mol K)
Rotational constants (GHz): 4.582, 0.411, 0.405